Bonds broken and formed, computed (isolated molecules, 298.15 K, bond dissociation enthalpies in kJ/mol, from a machine-learned potential, ±3 kJ/mol)

Cc1cccc(CCCc2ccccc2)c1 + Br (hydrogen bromide) -> Cc1cccc(CCCBr)c1 + c1ccccc1 (benzene); broken C-C in Cc1cccc(CCCc2ccccc2)c1 433.5, Br-H in Br (hydrogen bromide) 364.7; formed C-Br in Cc1cccc(CCCBr)c1 303.5, C-H in c1ccccc1 (benzene) 471.0; ΔH 798.2 - 774.5 = 23.7 kJ/mol

ClCCc1cccc(Cc2ccccc2)c1 + ClCl (chlorine) -> Cl (hydrogen chloride) + ClCCc1cc(Cc2ccccc2)ccc1Cl; broken H-C in ClCCc1cccc(Cc2ccccc2)c1 472.2, Cl-Cl in ClCl (chlorine) 242.0; formed H-Cl in Cl (hydrogen chloride) 431.1, C-Cl in ClCCc1cc(Cc2ccccc2)ccc1Cl 409.1; ΔH 714.2 - 840.2 = -126.0 kJ/mol

Clc1cccc(CCCc2ccccc2)c1 + Cl (hydrogen chloride) -> ClCc1cccc(Cl)c1 + CCc1ccccc1 (ethylbenzene); broken C-C in Clc1cccc(CCCc2ccccc2)c1 330.6, Cl-H in Cl (hydrogen chloride) 431.1; formed C-Cl in ClCc1cccc(Cl)c1 298.1, C-H in CCc1ccccc1 (ethylbenzene) 425.8; ΔH 761.7 - 723.9 = 37.8 kJ/mol

FC(F)(F)CCc1cccc(Br)c1 + Br (hydrogen bromide) -> BrCCc1cccc(Br)c1 + FC(F)F (fluoroform); broken C-C in FC(F)(F)CCc1cccc(Br)c1 425.4, Br-H in Br (hydrogen bromide) 364.7; formed C-Br in BrCCc1cccc(Br)c1 299.1, C-H in FC(F)F (fluoroform) 446.1; ΔH 790.1 - 745.2 = 44.9 kJ/mol